**Conformers (computed, isolated molecules, atoms numbered as in the SMILES, hydrogens last, machine-learned potential, ±0.4 kJ/mol)**

**C=CCNC(=O)CC**

| conformer | shape | energy above the lowest (kJ/mol) |
| --- | --- | --- |
| 1 | C1-C2-C3-N4 119°; C2-C3-N4-C5 104°; C3-N4-C5-O6 7°; N4-C5-C7-C8 -145° | 0.0 |
| 2 | C1-C2-C3-N4 -122°; C2-C3-N4-C5 -87°; C3-N4-C5-O6 -4°; N4-C5-C7-C8 -143° | 0.1 |
| 3 | C1-C2-C3-N4 -121°; C2-C3-N4-C5 -98°; C3-N4-C5-O6 -6°; N4-C5-C7-C8 179° | 0.4 |
| 4 | C1-C2-C3-N4 -120°; C2-C3-N4-C5 -140°; C3-N4-C5-O6 0°; N4-C5-C7-C8 137° | 0.5 |
| 5 | C1-C2-C3-N4 5°; C2-C3-N4-C5 -99°; C3-N4-C5-O6 -7°; N4-C5-C7-C8 150° | 0.7 |

**C[C@H](Cl)CO**

| conformer | shape | energy above the lowest (kJ/mol) |
| --- | --- | --- |
| 1 | C1-C2-C4-O5 -177°; C2-C4-O5-H12 -58° | 0.0 |
| 2 | C1-C2-C4-O5 58°; C2-C4-O5-H12 62° | 1.6 |
| 3 | C1-C2-C4-O5 -62°; C2-C4-O5-H12 -78° | 7.2 |
| 4 | C1-C2-C4-O5 -62°; C2-C4-O5-H12 -177° | 7.2 |
| 5 | C1-C2-C4-O5 -171°; C2-C4-O5-H12 -168° | 12.2 |

**O=C(C[C@]12CCC[C@H]1CCO2)[C@H]1CC[C@H]2CCCS[C@@H]2C1**

| conformer | shape | energy above the lowest (kJ/mol) |
| --- | --- | --- |
| 1 | O1-C2-C3-C4 -67°; C2-C3-C4-C5 175°; O1-C2-C12-C13 -6° | 0.0 |
| 2 | O1-C2-C3-C4 -82°; C2-C3-C4-C5 176°; O1-C2-C12-C13 -105° | 4.0 |
| 3 | O1-C2-C3-C4 108°; C2-C3-C4-C5 -51°; O1-C2-C12-C13 1° | 4.3 |
| 4 | O1-C2-C3-C4 -99°; C2-C3-C4-C5 169°; O1-C2-C12-C13 -138° | 6.9 |
| 5 | O1-C2-C3-C4 82°; C2-C3-C4-C5 -69°; O1-C2-C12-C13 -14° | 7.7 |

**CSc1cccc(C(C)(C)C)c1N**

| conformer | shape | energy above the lowest (kJ/mol) |
| --- | --- | --- |
| 1 | C1-S2-C3-C4 -107°; C6-C7-C8-C9 -114°; C7-C12-N13-H29 -28° | 0.0 |
| 2 | C1-S2-C3-C4 88°; C6-C7-C8-C9 -115°; C7-C12-N13-H29 -33° | 5.6 |